Conformers (computed, gas phase, atoms numbered as in the SMILES, hydrogens last, ±0.1 kcal/mol)

CC(=O)Nc1ccc2nc(N)[nH]c2c1:

conformer	shape	ΔE (kcal/mol)
1	C1-C2-N4-C5 177°; C2-N4-C5-C6 -177°; N9-C10-N11-H21 138°	0.00
2	C1-C2-N4-C5 177°; C2-N4-C5-C6 3°; N9-C10-N11-H21 -136°	2.14
3	C1-C2-N4-C5 -1°; C2-N4-C5-C6 62°; N9-C10-N11-H21 11°	2.85
4	C1-C2-N4-C5 -1°; C2-N4-C5-C6 -117°; N9-C10-N11-H21 -11°	2.86

CN[C@H]1CCN[C@H]2OCc3occc3[C@H]21:

conformer	shape	ΔE (kcal/mol)
1	C1-N2-C3-C4 172°; N2 on C3 equatorial; O8 on C7 equatorial; C14 on C15 axial	0.00
2	C1-N2-C3-C4 74°; N2 on C3 equatorial; O8 on C7 equatorial; C14 on C15 axial	0.49
3	C1-N2-C3-C4 -178°; N2 on C3 equatorial; O8 on C7 equatorial; C14 on C15 axial	0.78
4	C1-N2-C3-C4 75°; N2 on C3 equatorial; O8 on C7 equatorial; C14 on C15 axial	1.41
5	C1-N2-C3-C4 171°; N2 on C3 equatorial; O8 on C7 equatorial; C14 on C15 axial	1.89

CN[C@H]1CCN[C@H]2OCc3occc3[C@@H]21:

conformer	shape	ΔE (kcal/mol)
1	C1-N2-C3-C4 66°; N2 on C3 equatorial; O8 on C7 equatorial; C14 on C15 equatorial	0.00
2	C1-N2-C3-C4 -65°; N2 on C3 equatorial; O8 on C7 equatorial; C14 on C15 equatorial	0.97
3	C1-N2-C3-C4 -76°; N2 on C3 equatorial; O8 on C7 equatorial; C14 on C15 equatorial	1.26
4	C1-N2-C3-C4 64°; N2 on C3 equatorial; O8 on C7 equatorial; C14 on C15 equatorial	1.43
5	C1-N2-C3-C4 80°; N2 on C3 equatorial; O8 on C7 equatorial; C14 on C15 equatorial	1.57

CN[C@H]1CCN[C@@H]2OCc3occc3[C@@H]12:

conformer	shape	ΔE (kcal/mol)
1	C1-N2-C3-C4 77°; N2 on C3 axial; O8 on C7 equatorial; C14 on C15 equatorial	0.00
2	C1-N2-C3-C4 68°	5.00
3	C1-N2-C3-C4 69°	6.10
4	C1-N2-C3-C4 -179°	7.21